## Reaction energies, computed (gas phase, 298.15 K, machine-learned potential, ±3 kJ/mol)

| reaction | ΔH (kJ/mol) |
| --- | --- |
| OC(c1ccsc1)C1CCCCC1 + chlorine, ClCl → OC(c1ccsc1)C1(Cl)CCCCC1 + hydrogen chloride, Cl | -140 |